**Geometry (calculated, gas phase, Å, at the energy minimum)**

25
C9H14O2
H 2.285 0.835 -3.854
C -1.518 -0.211 2.800
H -1.934 0.710 0.871
H -1.104 -1.591 0.240
C 0.035 -0.163 -0.841
O -0.261 0.980 -1.144
C -0.228 1.333 2.048
H 2.128 -2.530 -3.055
H 0.719 1.220 -3.090
H 1.002 -2.064 -1.265
C 0.833 -1.074 -1.675
H -2.548 -0.527 2.952
H 0.796 0.279 -4.601
H 0.437 -1.212 0.973
H -0.849 -0.989 3.174
C -0.428 -0.761 0.476
H -0.181 2.303 1.561
C -1.091 1.180 3.320
H -1.928 1.876 3.313
H -0.594 1.232 4.285
C 1.368 -0.794 -2.881
O 2.091 -1.715 -3.564
H 0.786 0.966 2.216
C 1.278 0.477 -3.644
C -1.095 0.241 1.385

Structure: C/C(O)=C\C(=O)CC1CCC1

28
C13H13NO
C -0.163 1.708 -1.156
H 2.340 1.697 -4.682
H -1.526 -2.027 -0.848
C -0.081 0.381 -0.746
H -1.617 0.595 0.789
C -2.274 -1.018 4.100
C -0.292 -1.787 3.423
H 0.655 3.253 -2.397
H 3.673 1.533 -3.547
H -2.766 -1.535 0.421
H 2.585 -0.553 -2.621
C 0.730 2.216 -2.095
H 1.010 -1.451 -0.945
H 0.696 -2.206 3.390
O -2.225 -0.890 2.742
N -0.667 -1.349 0.998
C 1.725 1.412 -2.644
C 0.919 -0.428 -1.284
C 2.676 1.951 -3.676
H -3.182 -0.689 4.569
C -1.060 -0.149 0.233
C 1.807 0.085 -2.219
C -1.124 -1.558 4.568
C -1.004 -1.366 2.350
H -0.897 -1.770 5.597
H 2.749 3.035 -3.614
C -1.762 -1.443 0.030
H -0.925 2.352 -0.736

Structure: Cc1ccc([C@H]2CN2c2ccco2)cc1

41
C15H22N2S2
N 0.086 0.075 0.039
C 2.979 0.938 0.119
H -1.629 -3.426 -0.936
H 2.404 1.836 0.303
H -3.720 1.609 -0.607
S -2.214 2.799 1.168
C 5.002 -0.343 0.392
H -1.309 -1.227 -2.002
H -0.266 2.540 -0.203
H -2.291 1.232 2.911
C -2.074 0.007 1.149
C -1.346 -2.568 -0.328
C 3.141 -1.262 -0.831
H 2.701 -2.074 -1.396
H -2.324 -1.172 2.932
H 4.998 -2.290 -0.510
C -1.740 1.252 1.970
H 6.005 -0.436 0.782
C -1.339 2.532 -0.389
C 2.403 -0.103 -0.612
H 0.780 -0.818 -1.790
C -1.774 1.226 -1.056
H 4.706 1.633 1.181
C 4.436 -1.384 -0.333
S -2.195 -2.795 1.250
H -1.246 1.149 -2.011
C -1.358 -0.012 -0.222
C -1.759 -1.274 -1.006
H -2.837 -1.264 -1.150
C 0.988 0.017 -1.109
H -3.148 -0.010 0.947
H -0.266 -2.621 -0.173
H 0.360 -0.657 0.681
H -0.695 -1.233 2.295
H 0.881 0.937 -1.688
H -3.387 1.737 -2.191
C -1.749 -1.219 2.006
C 4.269 0.820 0.617
H -1.596 3.379 -1.026
H -0.675 1.283 2.197
N -3.200 1.182 -1.367

Structure: N[C@H]1CSC[C@@H]2CSCC[C@]21NCc1ccccc1

35
C12H17N2O3P
H 0.971 -3.527 -3.954
O -0.090 1.190 4.977
C -0.834 1.339 3.882
C -0.845 0.212 -0.587
H 2.669 -1.290 -4.299
C 0.292 -2.893 -3.385
H -0.702 -3.336 -3.425
P 0.258 -1.223 -4.149
H 0.064 1.642 6.931
H 0.937 -1.161 1.997
H 2.103 0.354 -3.995
C 2.234 0.022 0.738
H 2.252 0.415 -0.277
O -0.176 0.667 2.905
C -0.657 -0.336 -2.816
C -2.487 1.044 -2.108
H -2.496 1.452 0.011
H -2.142 0.435 -4.154
H -3.382 1.611 -2.322
H 2.156 -0.819 -2.659
C 0.950 -0.773 0.982
C -0.647 1.826 6.134
H 0.896 -1.602 0.281
C -0.255 0.090 0.773
H 3.105 -0.616 0.873
N -0.190 -0.423 -1.560
H 2.309 0.855 1.435
H 0.624 -2.839 -2.348
N -0.834 0.807 1.666
C -1.801 0.390 -3.129
C 1.963 -0.691 -3.724
H -1.614 1.392 6.373
O -1.863 1.935 3.792
C -2.006 0.960 -0.816
H -0.763 2.892 5.959

Structure: CC/C(=N\OC(=O)OC)c1cccc(P(C)C)n1

27
C10H12N4O
N -0.897 2.299 -3.295
C -0.340 2.112 2.550
C -0.081 0.420 -2.727
O 0.237 -1.115 0.008
H -0.255 -4.346 -0.538
H -1.099 -1.185 2.376
N -0.119 2.546 -2.295
H 0.159 -2.723 1.297
H 1.959 0.431 -0.939
C -0.275 -2.400 0.348
H -0.357 -3.028 -1.705
H -0.480 2.970 3.190
H 1.178 -3.376 -0.895
C 0.018 -0.099 0.888
C 0.552 1.144 0.520
H -1.408 0.764 3.828
H 0.167 -0.621 -2.645
C -0.858 0.877 2.904
N 0.413 1.370 -1.923
C -0.684 -0.234 2.081
C 1.302 1.282 -0.773
H 1.893 2.194 -0.771
H -1.359 -2.340 0.465
H 0.769 3.194 1.059
N -0.898 0.973 -3.594
C 0.098 -3.343 -0.768
C 0.364 2.236 1.355

Structure: CCOc1ccccc1Cn1cnnn1

18
C4H10ClNOS
C -0.113 0.573 -0.295
H -1.165 -0.855 0.951
H -0.387 1.082 -1.222
H 1.664 1.731 0.052
C 0.720 1.524 0.571
H 1.371 0.105 1.885
H 0.176 2.468 0.640
O 1.294 -1.568 0.431
H -0.932 -2.133 -1.141
S 1.004 -0.779 -0.798
H -0.510 -1.187 -2.603
N 0.874 0.987 1.916
H -1.635 0.823 1.204
C -1.346 0.095 0.454
Cl -2.756 -0.110 -0.632
H 1.397 1.627 2.495
C -0.123 -1.773 -1.771
H 0.468 -2.609 -2.139

Structure: C[S@](=O)[C@H](CN)CCl